# Calculated dissociation curves (gas phase, molecules kept rigid in the shapes that they have in contact, zero with the same shapes far apart, from a machine-learned potential, ±0.1 kcal/mol)

## NCCC[SiH3] and Clc1ccccc1 (chlorobenzene), Si···Cl

{"distance_angstrom": 4.00, "interaction_energy_kcal_per_mol": -3.7}
{"distance_angstrom": 4.20, "interaction_energy_kcal_per_mol": -5.0}
{"distance_angstrom": 4.40, "interaction_energy_kcal_per_mol": -5.4}
{"distance_angstrom": 4.60, "interaction_energy_kcal_per_mol": -5.2}
{"distance_angstrom": 4.80, "interaction_energy_kcal_per_mol": -4.7}
{"distance_angstrom": 5.10, "interaction_energy_kcal_per_mol": -3.8}
{"distance_angstrom": 5.40, "interaction_energy_kcal_per_mol": -3.0}
{"distance_angstrom": 5.90, "interaction_energy_kcal_per_mol": -1.9}
{"distance_angstrom": 6.40, "interaction_energy_kcal_per_mol": -1.1}
{"distance_angstrom": 7.40, "interaction_energy_kcal_per_mol": -0.4}
{"distance_angstrom": 8.40, "interaction_energy_kcal_per_mol": -0.1}
{"distance_angstrom": 10.40, "interaction_energy_kcal_per_mol": 0.0}

## O=C=CC(F)F and C1CO1 (ethylene oxide), C···O

{"distance_angstrom": 2.52, "interaction_energy_kcal_per_mol": -3.5}
{"distance_angstrom": 2.72, "interaction_energy_kcal_per_mol": -5.6}
{"distance_angstrom": 2.92, "interaction_energy_kcal_per_mol": -6.0}
{"distance_angstrom": 3.12, "interaction_energy_kcal_per_mol": -5.8}
{"distance_angstrom": 3.32, "interaction_energy_kcal_per_mol": -5.2}
{"distance_angstrom": 3.62, "interaction_energy_kcal_per_mol": -4.2}
{"distance_angstrom": 3.92, "interaction_energy_kcal_per_mol": -3.2}
{"distance_angstrom": 4.42, "interaction_energy_kcal_per_mol": -2.1}
{"distance_angstrom": 4.92, "interaction_energy_kcal_per_mol": -1.3}
{"distance_angstrom": 5.92, "interaction_energy_kcal_per_mol": -0.6}
{"distance_angstrom": 6.92, "interaction_energy_kcal_per_mol": -0.3}
{"distance_angstrom": 8.92, "interaction_energy_kcal_per_mol": -0.1}